Molecules in contact (computed, isolated molecules, best geometry found, against the relaxed molecules far apart, ±0.1 kcal/mol)

pair	interaction energy (kcal/mol)	closest contact
CCC1C=C1 with CC#N	-3.1	H···H 2.52 Å
O=S=O with C=CC=O	-6.1	O···H 2.41 Å
C/C=C/CC=O with O	-6.4	O···H 1.94 Å
C[N+](C)(C)C with CNC	-11.9	H···H 2.40 Å

19
CCC1C=C1 and CC#N, interaction energy -3.1 kcal/mol
C 0.442 -0.087 -2.046
C 1.192 0.043 -0.730
C 0.658 1.138 0.176
C 0.062 2.406 -0.368
C -0.785 1.572 0.146
H 0.499 0.835 -2.623
H -0.612 -0.307 -1.875
H 0.861 -0.890 -2.650
H 1.152 -0.911 -0.195
H 2.251 0.234 -0.923
H 1.188 1.203 1.127
H 0.252 3.335 -0.871
H -1.801 1.298 0.362
C -0.557 -1.667 2.107
C -1.551 -1.611 1.043
N -2.339 -1.552 0.199
H -0.078 -0.696 2.203
H -1.035 -1.930 3.047
H 0.197 -2.413 1.870

11
O=S=O and C=CC=O, interaction energy -6.1 kcal/mol
O -2.157 1.897 -0.744
S -2.672 1.801 0.593
O -2.100 2.644 1.598
C 1.884 -1.081 -0.784
C 0.959 -1.185 0.175
C -0.183 -0.269 0.184
O -1.060 -0.295 1.026
H 1.795 -0.325 -1.553
H 2.741 -1.736 -0.825
H 1.010 -1.924 0.962
H -0.218 0.472 -0.632

17
C/C=C/CC=O and O, interaction energy -6.4 kcal/mol
C 0.982 -1.852 -1.958
C 1.184 -1.018 -0.734
C 0.205 -0.389 -0.084
C 0.420 0.470 1.132
C 0.261 1.909 0.721
O -0.728 2.577 0.922
H 1.556 -1.456 -2.797
H -0.068 -1.880 -2.243
H 1.322 -2.875 -1.792
H 2.198 -0.939 -0.355
H -0.818 -0.454 -0.437
H -0.308 0.236 1.906
H 1.433 0.328 1.513
H 1.107 2.338 0.159
O -2.784 0.636 1.327
H -3.693 0.917 1.434
H -2.269 1.452 1.283